**Bond lengths and angles, computed (isolated molecules, atoms numbered as in the SMILES, hydrogens last)**

CC[C@@H]1CC[C@@H]2CNCO[C@@H]12

bond,length (Å)
C1-C2,1.522
C2-C3,1.519
C3-C4,1.550
C4-C5,1.556
C5-C6,1.523
C6-C7,1.517
C7-N8,1.468
N8-C9,1.437
C9-O10,1.431
O10-C11,1.409
C11-C3,1.514
C11-C6,1.519

angle,value (degrees)
C1-C2-C3,112.8
C2-C3-C4,114.7
C2-C3-C11,114.5
C4-C3-C11,101.9
C3-C4-C5,106.8
C4-C5-C6,103.9
C5-C6-C7,120.9
C5-C6-C11,101.4
C7-C6-C11,108.8
C6-C7-N8,109.9
C7-N8-C9,112.5
N8-C9-O10,115.2
C9-O10-C11,108.3
O10-C11-C3,115.0

CC[C@@H]1CC[C@H]2CNCO[C@@H]12

bond,length (Å)
C1-C2,1.522
C2-C3,1.525
C3-C4,1.550
C4-C5,1.531
C5-C6,1.526
C6-C7,1.521
C7-N8,1.458
N8-C9,1.447
C9-O10,1.403
O10-C11,1.428
C11-C3,1.531
C11-C6,1.531

angle,value (degrees)
C1-C2-C3,112.7
C2-C3-C4,112.8
C2-C3-C11,112.5
C4-C3-C11,105.1
C3-C4-C5,105.8
C4-C5-C6,102.8
C5-C6-C7,116.5
C5-C6-C11,102.2
C7-C6-C11,112.3
C6-C7-N8,108.6
C7-N8-C9,109.7
N8-C9-O10,110.0
C9-O10-C11,111.2
O10-C11-C3,107.4

CC[C@@H]1CC[C@H]2CNCO[C@H]12

bond,length (Å)
C1-C2,1.522
C2-C3,1.525
C3-C4,1.557
C4-C5,1.548
C5-C6,1.519
C6-C7,1.518
C7-N8,1.467
N8-C9,1.437
C9-O10,1.430
O10-C11,1.411
C11-C3,1.528
C11-C6,1.521

angle,value (degrees)
C1-C2-C3,112.2
C2-C3-C4,113.1
C2-C3-C11,112.9
C4-C3-C11,102.4
C3-C4-C5,107.0
C4-C5-C6,102.8
C5-C6-C7,121.1
C5-C6-C11,100.7
C7-C6-C11,108.6
C6-C7-N8,110.0
C7-N8-C9,112.4
N8-C9-O10,115.2
C9-O10-C11,108.2
O10-C11-C3,115.5